## Enthalpies of isomers (calculated, isolated molecules, 298.15 K)

### C14H27NO4S (±0.3 kcal/mol)

isomer	ΔH relative to the lowest isomer listed (kcal/mol)
COCO[C@H]1C[C@H]2CCC[C@@](C)(S(N)(=O)=O)[C@@H]2C[C@@H]1C	0.0
COCO[C@H]1C[C@H]2CCC[C@](C)(S(N)(=O)=O)[C@@H]2C[C@@H]1C	3.4
COCO[C@H]1C[C@H]2CCC[C@@](C)(S(N)(=O)=O)[C@H]2C[C@H]1C	3.6
COCO[C@H]1C[C@H]2CCC[C@@](C)(S(N)(=O)=O)[C@H]2C[C@@H]1C	9.7

### C11H10O3 (±0.2 kcal/mol)

isomer	ΔH relative to the lowest isomer listed (kcal/mol)
O=Cc1cccc(/C=C/CC(=O)O)c1	0.0
O=Cc1cccc(/C=C\CC(=O)O)c1	1.5

### C6H9F2N (±0.4 kcal/mol)

isomer	ΔH relative to the lowest isomer listed (kcal/mol)
CCC[C@H](C#N)C(F)F	0.0
NC1=CCC[C@H]1C(F)F	0.6
NC/C=C/C=C/C(F)F	21.8
C#CC[C@H](CN)C(F)F	35.6
CN(C)C=C=CC(F)F	45.0

### C6H10N2O (±0.4 kcal/mol)

isomer	ΔH relative to the lowest isomer listed (kcal/mol)
C=C[C@H]1C[C@@H](C(N)=O)N1	0.0
CC(C)(C)c1ncon1	0.4
C=CC[C@H]1N[C@@H]1C(N)=O	2.3
C#C[C@H]1CN(N)CCO1	56.5

### C11H22BN3O5 (±0.9 kcal/mol)

isomer	ΔH relative to the lowest isomer listed (kcal/mol)
COC(=O)[C@]1(C(N)=O)NCC[C@](B(O)O)(N(C)C)[C@@H]1C	0.0
CCO[C@]1(N(C)C)[C@H]2C[C@@H](C(=O)O)[C@H]2[C@]1(NN)B(O)O	64.1

### C5H10O4S (±0.5 kcal/mol)

isomer	ΔH relative to the lowest isomer listed (kcal/mol)
CC(=O)[C@H](C)OS(C)(=O)=O	0.0
COC(=O)COCOCS	15.2